# Computed effects of one substituent (gas phase, 298.15 K, from a machine-learned potential, ±0.5 kcal/mol)

## Bond dissociation enthalpy

substituent: molecule; product; bond dissociation enthalpy (kcal/mol)
acetyl: CC(=O)CC(O)CF; CC(=O)CC(O)[CH]F + [H]; 100.5
aminomethyl: NCCC(O)CF; NCCC(O)[CH]F + [H]; 100.8
mercapto: OC(CF)CS; OC([CH]F)CS + [H]; 101.0
cyclopropyl: OC(CF)CC1CC1; OC([CH]F)CC1CC1 + [H]; 101.0
chloro: OC(CF)CCl; OC([CH]F)CCl + [H]; 101.0
ethyl: CCCC(O)CF; CCCC(O)[CH]F + [H]; 101.1
diazomethyl: [N-]=[N+]=CCC(O)CF; [N-]=[N+]=CCC(O)[CH]F + [H]; 101.1
fluoro: OC(CF)CF; OC([CH]F)CF + [H]; 101.1
nitro: O=[N+]([O-])CC(O)CF; O=[N+]([O-])CC(O)[CH]F + [H]; 101.2
vinyl: C=CCC(O)CF; C=CCC(O)[CH]F + [H]; 101.2
methoxy: COCC(O)CF; COCC(O)[CH]F + [H]; 101.3
methyl: CCC(O)CF; CCC(O)[CH]F + [H]; 101.3
phenyl: OC(CF)Cc1ccccc1; OC([CH]F)Cc1ccccc1 + [H]; 101.3
nitrosooxy: O=NOCC(O)CF; O=NOCC(O)[CH]F + [H]; 101.4
carboxy: O=C(O)CC(O)CF; O=C(O)CC(O)[CH]F + [H]; 101.5
dimethoxyphosphoryloxy: COP(=O)(OC)OCC(O)CF; COP(=O)(OC)OCC(O)[CH]F + [H]; 101.5
ethynyl: C#CCC(O)CF; C#CCC(O)[CH]F + [H]; 101.5
methoxycarbonyl: COC(=O)CC(O)CF; COC(=O)CC(O)[CH]F + [H]; 101.6
benzyl: OC(CF)CCc1ccccc1; OC([CH]F)CCc1ccccc1 + [H]; 101.6
isopropyl: CC(C)CC(O)CF; CC(C)CC(O)[CH]F + [H]; 101.7

substituent: molecule; product; bond dissociation enthalpy (kcal/mol)
isopropenyl: C=C(C)[SiH2]OC[Si](C)(C)C; C=C(C)[SiH2]O[CH][Si](C)(C)C + [H]; 91.3
H: C[Si](C)(C)CO[SiH3]; C[Si](C)(C)[CH]O[SiH3] + [H]; 91.5
4-methoxyphenyl: COc1ccc([SiH2]OC[Si](C)(C)C)cc1; COc1ccc([SiH2]O[CH][Si](C)(C)C)cc1 + [H]; 91.6
propynyl: CC#C[SiH2]OC[Si](C)(C)C; CC#C[SiH2]O[CH][Si](C)(C)C + [H]; 91.7
phenoxy: C[Si](C)(C)CO[SiH2]Oc1ccccc1; C[Si](C)(C)[CH]O[SiH2]Oc1ccccc1 + [H]; 92.1
bromo: C[Si](C)(C)CO[SiH2]Br; C[Si](C)(C)[CH]O[SiH2]Br + [H]; 92.6

## Oxime formation with NO

substituent: molecule; product; reaction enthalpy (kcal/mol)
silyl: O=C([SiH3])Cc1ccccc1; ON=C([SiH3])Cc1ccccc1 + O; -17.4
H: O=CCc1ccccc1; ON=CCc1ccccc1 + O; -13.2
fluoromethyl: O=C(CF)Cc1ccccc1; ON=C(CF)Cc1ccccc1 + O; -12.0
cyanomethyl: N#CCC(=O)Cc1ccccc1; N#CCC(Cc1ccccc1)=NO + O; -11.7
allyl: C=CCC(=O)Cc1ccccc1; C=CCC(Cc1ccccc1)=NO + O; -11.7
hydroxymethyl: O=C(CO)Cc1ccccc1; OCC(Cc1ccccc1)=NO + O; -9.2